## Enthalpies of isomers of C11H14N2 (calculated, gas phase, 298.15 K, machine-learned potential, ±0.2 kcal/mol)

{"isomer": "C=CCN(C)/C=C/c1ccncc1", "enthalpy_above_the_lowest_of_these_kcal_per_mol": 0.0}
{"isomer": "C=CCN(C)/C=C\\c1ccncc1", "enthalpy_above_the_lowest_of_these_kcal_per_mol": 5.1}